Proton affinities of CC#CC1CCC1CN, computed (isolated molecules, 298.15 K, ±2 kJ/mol)

ion formed: atom; proton affinity (kJ/mol)
CC#CC1CCC1C[NH3+]: N; 956.1